Bonds broken and formed, computed (isolated molecules, 298.15 K, bond dissociation enthalpies in kcal/mol, machine-learned potential, ±0.6 kcal/mol)

CN(C)c1cccc2cc(S)[nH]c12 + CCl (chloromethane) → CS (methanethiol) + CN(C)c1cccc2cc(Cl)[nH]c12; broken S-C in CN(C)c1cccc2cc(S)[nH]c12 94.7, C-Cl in CCl (chloromethane) 83.6; formed S-C in CS (methanethiol) 74.4, C-Cl in CN(C)c1cccc2cc(Cl)[nH]c12 100.4; ΔH 178.3 - 174.8 = 3.5 kcal/mol